# Computed isomers (gas phase, 298.15 K)

## C7H5N7O2 (±0.3 kcal/mol)

isomer,ΔH relative to the lowest isomer listed (kcal/mol)
CC(=O)c1cncc(/N=N/c2nnno2)n1,0.0
CC(=O)c1cncc(/N=N\c2nnno2)n1,4.2

## C5H6N2O (±0.4 kcal/mol)

isomer,ΔH relative to the lowest isomer listed (kcal/mol)
N#CC[C@@H]1CNC1=O,0.0
N#CC[C@@H](C#N)CO,3.4

## C4H8N2O3 (±0.4 kcal/mol)

isomer,ΔH relative to the lowest isomer listed (kcal/mol)
CCN(C(N)=O)C(=O)O,0.0
N[C@@H]1CO[C@H]([N+](=O)[O-])C1,108.0
O=[N+]([O-])N[C@@H]1CCCO1,118.9

## C12H21BN4O4S (±0.3 kcal/mol)

isomer,ΔH relative to the lowest isomer listed (kcal/mol)
C[C@@](CCO)(B(O)O)c1cnnn1C(=O)N[C@@H]1CCCSC1,0.0
C[C@@](CCO)(B(O)O)c1cnnn1C(=O)N[C@H]1CCCSC1,5.1

## C6H12BrNSi (±0.19 kcal/mol)

isomer,ΔH relative to the lowest isomer listed (kcal/mol)
C[Si](C)(C)/N=C/C=C\Br,0.0
C[Si](C)(C)/N=C\C=C\Br,1.4
C[Si](C)(C)/N=C\C=C/Br,2.2

## C7H13N (±0.18 kcal/mol)

isomer,ΔH relative to the lowest isomer listed (kcal/mol)
NC/C=C/CC1CC1,0.0
NC/C=C\CC1CC1,1.7